## Reaction enthalpies from bond strengths (calculated, isolated molecules, 298.15 K, bond dissociation enthalpies in kJ/mol, ±2 kJ/mol)

C=CCNC=COC(C)=O + Cl → C=CCNCl + C=COC(C)=O; broken N-C in C=CCNC=COC(C)=O 424, Cl-H in Cl 431; formed N-Cl in C=CCNCl 251, C-H in C=COC(C)=O 477; ΔH 855 - 728 = 127 kJ/mol

CSC(=O)Cc1ccc(C#N)cc1 + BrBr → N#Cc1ccc(Br)cc1 + CSC(=O)CBr; broken C-C in CSC(=O)Cc1ccc(C#N)cc1 410, Br-Br in BrBr 192; formed C-Br in N#Cc1ccc(Br)cc1 342, C-Br in CSC(=O)CBr 259; ΔH 602 - 601 = 1 kJ/mol